## Calculated isomers of C9H10N2O2 (gas phase, 298.15 K, ±0.2 kcal/mol)

isomer: ΔH relative to the lowest isomer listed (kcal/mol)
- COC(=O)C/N=C\c1ccncc1: 4.3
- COC(=O)C/N=C/c1ccncc1: 0.0